# Computed enthalpies of isomers of C3H5F2NO2 (gas phase, 298.15 K, machine-learned potential, ±0.016 eV)

isomer                    enthalpy above the lowest of these (eV)
N[C@@H](F)C(=O)OCF        0.808
O=C(CC(F)F)NO             1.949
O=[N+]([O-])C[C@@H](F)CF  3.808
O=C(O)CNC(F)F             0.250
CN(C(=O)O)C(F)F           0.000
O=C(NCF)OCF               0.430
OC/C(=N\O)C(F)F           2.727
O=C(O)[C@@H](F)NCF        0.613